Calculated conformers (isolated molecules, atoms numbered as in the SMILES, hydrogens last, ±0.1 kcal/mol)

C=C[C@H](N(C)C)[P@@](C)n1ncnn1:

conformer	shape	energy above the lowest (kcal/mol)
1	C1-C2-C3-N4 -124°; C2-C3-N4-C5 -45°; C2-C3-P7-C8 -157°; C3-P7-N9-N10 -56°	0.00
2	C1-C2-C3-N4 -126°; C2-C3-N4-C5 -45°; C2-C3-P7-C8 -156°; C3-P7-N9-N10 115°	0.14
3	C1-C2-C3-N4 106°; C2-C3-N4-C5 80°; C2-C3-P7-C8 -159°; C3-P7-N9-N10 -49°	1.44

C=C[C@H](N(C)C)[Si@](C)(COC)[C@]1(C)c2nsnc2C[C@@H]1OC:

conformer	shape	energy above the lowest (kcal/mol)
1	C1-C2-C3-N4 -129°; C2-C3-N4-C5 53°; C2-C3-Si7-C8 -39°; C3-Si7-C9-O10 152°; Si7-C9-O10-C11 178°	0.00
2	C1-C2-C3-N4 -131°; C2-C3-N4-C5 175°; C2-C3-Si7-C8 -40°; C3-Si7-C9-O10 42°; Si7-C9-O10-C11 177°	0.12
3	C1-C2-C3-N4 -130°; C2-C3-N4-C5 72°; C2-C3-Si7-C8 42°; C3-Si7-C9-O10 -21°; Si7-C9-O10-C11 -178°	1.77
4	C1-C2-C3-N4 -111°; C2-C3-N4-C5 -44°; C2-C3-Si7-C8 -158°; C3-Si7-C9-O10 177°; Si7-C9-O10-C11 -180°	2.08

C=C[C@H](N(C)C)[Si@](C)(COC)[C@@]1(C)c2nsnc2C[C@H]1OC:

conformer	shape	energy above the lowest (kcal/mol)
1	C1-C2-C3-N4 -114°; C2-C3-N4-C5 83°; C2-C3-Si7-C8 -169°; C3-Si7-C9-O10 -56°; Si7-C9-O10-C11 -176°	0.00
2	C1-C2-C3-N4 -117°; C2-C3-N4-C5 -56°; C2-C3-Si7-C8 139°; C3-Si7-C9-O10 66°; Si7-C9-O10-C11 177°	0.81
3	C1-C2-C3-N4 -122°; C2-C3-N4-C5 -45°; C2-C3-Si7-C8 100°; C3-Si7-C9-O10 70°; Si7-C9-O10-C11 -168°	1.23
4	C1-C2-C3-N4 -130°; C2-C3-N4-C5 -61°; C2-C3-Si7-C8 -89°; C3-Si7-C9-O10 171°; Si7-C9-O10-C11 -178°	2.47
5	C1-C2-C3-N4 17°; C2-C3-N4-C5 69°; C2-C3-Si7-C8 67°; C3-Si7-C9-O10 -53°; Si7-C9-O10-C11 -179°	2.87